**Conformers (calculated, isolated molecules, atoms numbered as in the SMILES, hydrogens last, machine-learned potential, ±0.4 kJ/mol)**

**CN(C(=O)[C@H]1CCCSC1)[C@@H]1CC[C@@H]1CN**

conformer	shape	ΔE (kJ/mol)
1	C1-N2-C3-O4 -177°; N2-C3-C5-C6 151°; C1-N2-C11-C12 -9°; C13-C14-C15-N16 73°; C14-C15-N16-H37 61°; C3 on C5 equatorial	0.0
2	C1-N2-C3-O4 0°; N2-C3-C5-C6 163°; C1-N2-C11-C12 39°; C13-C14-C15-N16 68°; C14-C15-N16-H37 59°; C3 on C5 equatorial	9.0
3	C1-N2-C3-O4 173°; N2-C3-C5-C6 91°; C1-N2-C11-C12 19°; C13-C14-C15-N16 70°; C14-C15-N16-H37 179°; C3 on C5 equatorial	9.3
4	C1-N2-C3-O4 -11°; N2-C3-C5-C6 159°; C1-N2-C11-C12 160°; C13-C14-C15-N16 76°; C14-C15-N16-H37 -65°; C3 on C5 equatorial	10.7
5	C1-N2-C3-O4 -170°; N2-C3-C5-C6 148°; C1-N2-C11-C12 -146°; C13-C14-C15-N16 72°; C14-C15-N16-H37 -173°; C3 on C5 equatorial	13.6

**CN(C(=O)[C@H]1CCS1)C1(CCO)CCC1**

conformer	shape	ΔE (kJ/mol)
1	C1-N2-C3-O4 171°; N2-C3-C5-C6 -164°; C1-N2-C9-C10 -84°; N2-C9-C10-C11 -77°; C9-C10-C11-O12 66°; hydrogen bond O12-H···O4 1.87 Å	0.0
2	C1-N2-C3-O4 166°; N2-C3-C5-C6 76°; C1-N2-C9-C10 -75°; N2-C9-C10-C11 -54°; C9-C10-C11-O12 -63°; hydrogen bond O12-H···O4 1.89 Å	7.3
3	C1-N2-C3-O4 175°; N2-C3-C5-C6 -166°; C1-N2-C9-C10 -103°; N2-C9-C10-C11 49°; C9-C10-C11-O12 62°	8.1
4	C1-N2-C3-O4 174°; N2-C3-C5-C6 -166°; C1-N2-C9-C10 -87°; N2-C9-C10-C11 -62°; C9-C10-C11-O12 -177°	11.5
5	C1-N2-C3-O4 166°; N2-C3-C5-C6 -164°; C1-N2-C9-C10 -83°; N2-C9-C10-C11 -79°; C9-C10-C11-O12 71°; hydrogen bond O12-H···O4 1.85 Å	11.7

**CN(C(=O)N(B(O)O)c1cc(Cl)co1)c1nnns1**

conformer	shape	ΔE (kJ/mol)
1	C1-N2-C3-O4 -160°; N2-C3-N5-B6 -156°; C3-N5-B6-O7 -4°; N5-B6-O7-H23 -9°; N5-B6-O8-H24 178°; hydrogen bond O7-H···O4 1.85 Å	0.0
2	C1-N2-C3-O4 -159°; N2-C3-N5-B6 -158°; C3-N5-B6-O7 -5°; N5-B6-O7-H23 -8°; N5-B6-O8-H24 -8°; hydrogen bond O7-H···O4 1.88 Å	8.7
3	C1-N2-C3-O4 -154°; N2-C3-N5-B6 48°; C3-N5-B6-O7 0°; N5-B6-O7-H23 4°; N5-B6-O8-H24 0°	30.7
4	C1-N2-C3-O4 166°; N2-C3-N5-B6 -59°; C3-N5-B6-O7 4°; N5-B6-O7-H23 179°; N5-B6-O8-H24 178°	32.8
5	C1-N2-C3-O4 -170°; N2-C3-N5-B6 -136°; C3-N5-B6-O7 17°; N5-B6-O7-H23 -177°; N5-B6-O8-H24 -177°	34.8

**CN(C(=O)N(CCO)c1ccccn1)c1[nH]nnc1F**

conformer	shape	ΔE (kJ/mol)
1	C1-N2-C3-O4 -8°; N2-C3-N5-C6 151°; C3-N5-C6-C7 -82°; N5-C6-C7-O8 51°; C6-C7-O8-H28 52°; hydrogen bond N16-H···O8 1.92 Å	0.0
2	C1-N2-C3-O4 7°; N2-C3-N5-C6 -151°; C3-N5-C6-C7 58°; N5-C6-C7-O8 54°; C6-C7-O8-H28 173°; hydrogen bond N16-H···O8 1.89 Å	11.7
3	C1-N2-C3-O4 -165°; N2-C3-N5-C6 -161°; C3-N5-C6-C7 83°; N5-C6-C7-O8 62°; C6-C7-O8-H28 -71°; hydrogen bond N16-H···O4 2.02 Å	21.8
4	C1-N2-C3-O4 -154°; N2-C3-N5-C6 -160°; C3-N5-C6-C7 -89°; N5-C6-C7-O8 -179°; C6-C7-O8-H28 -74°; hydrogen bond N16-H···O4 2.04 Å	24.4
5	C1-N2-C3-O4 -163°; N2-C3-N5-C6 -160°; C3-N5-C6-C7 -84°; N5-C6-C7-O8 -173°; C6-C7-O8-H28 -169°; hydrogen bond N16-H···O4 2.02 Å	26.6

**CN(C(=O)Nc1cccnn1)c1cc(NO)n(B(O)O)n1**

conformer	shape	ΔE (kJ/mol)
1	C1-N2-C3-O4 1°; N2-C3-N5-C6 -179°; C3-N5-C6-C7 1°; C1-N2-C12-C13 -2°; C13-C14-N15-O16 -29°; hydrogen bond N5-H···N21 1.78 Å; hydrogen bond N15-H···O19 2.15 Å	0.0
2	C1-N2-C3-O4 -16°; N2-C3-N5-C6 173°; C3-N5-C6-C7 0°; C1-N2-C12-C13 152°; C13-C14-N15-O16 30°; hydrogen bond N15-H···O20 2.18 Å; hydrogen bond O19-H···N21 2.23 Å	16.9
3	C1-N2-C3-O4 -7°; N2-C3-N5-C6 -9°; C3-N5-C6-C7 -35°; C1-N2-C12-C13 -50°; C13-C14-N15-O16 29°; hydrogen bond N15-H···O20 2.19 Å	38.2
4	C1-N2-C3-O4 17°; N2-C3-N5-C6 -171°; C3-N5-C6-C7 -2°; C1-N2-C12-C13 -150°; C13-C14-N15-O16 -20°; hydrogen bond N15-H···O20 2.13 Å	58.7

**CN(C(=O)Nc1cnncc1S(N)(=O)=O)c1ccncn1**

conformer	shape	ΔE (kJ/mol)
1	C1-N2-C3-O4 -4°; N2-C3-N5-C6 177°; C3-N5-C6-C7 26°; C10-C11-S12-N13 -121°; C11-S12-N13-H28 -112°; hydrogen bond N5-H···O15 2.28 Å; hydrogen bond N5-H···N21 1.78 Å	0.0
2	C1-N2-C3-O4 0°; N2-C3-N5-C6 -179°; C3-N5-C6-C7 -20°; C10-C11-S12-N13 -3°; C11-S12-N13-H28 116°; hydrogen bond N5-H···N21 1.72 Å	6.5
3	C1-N2-C3-O4 171°; N2-C3-N5-C6 172°; C3-N5-C6-C7 -21°; C10-C11-S12-N13 103°; C11-S12-N13-H28 -96°; hydrogen bond N5-H···O15 1.94 Å	17.0
4	C1-N2-C3-O4 -170°; N2-C3-N5-C6 -174°; C3-N5-C6-C7 23°; C10-C11-S12-N13 -105°; C11-S12-N13-H28 93°; hydrogen bond N5-H···O15 1.95 Å	17.1